# Computed geometry (isolated molecules, Å, at the energy minimum)

20
C7H9ClO3
H 3.1993 -2.1563 -1.5520
H 0.8605 2.1200 -1.5351
H -0.9405 2.0100 0.0786
H 1.2640 0.1902 -3.0538
H -2.7150 0.9501 0.9119
C 1.9414 -0.8002 -1.3105
O -1.2521 -0.0300 -0.1747
O 2.5647 -1.6904 -2.1106
C -1.3739 -0.0361 2.2435
C -0.0665 -0.1915 2.4039
Cl -2.4512 0.1050 3.6006
H 0.0576 -0.7591 -2.2144
H 0.5808 -0.2799 1.5424
C -2.1150 0.0352 0.9401
O 2.2174 -0.6758 -0.1469
H 0.3652 -0.2330 3.3918
C 0.8728 -0.0482 -2.0663
C -0.6001 1.1323 -0.4574
H -2.7948 -0.8114 0.8597
C 0.3851 1.1692 -1.3507
SMILES: C=C(Cl)CO/C=C\CC(=O)O

30
C12H17N
H -4.0832 1.3990 0.0753
C 2.6852 -0.8281 0.3272
H -2.8933 2.9133 -1.6474
H -0.4426 1.4614 2.2158
H 4.2517 -1.2951 -1.0622
H -0.5518 0.0936 -0.5483
C 3.2576 -1.5452 -0.7192
C 0.7105 -2.1809 0.1813
C -2.0007 2.3044 -1.5039
C 0.7730 -0.3264 1.8879
H -0.2822 -2.4320 0.5335
H -1.1252 2.9224 -1.6975
H -2.0222 1.4999 -2.2422
C -3.1531 0.8438 0.1931
N 0.5425 1.7560 0.3454
H 3.2430 -0.0291 0.8005
H 1.3331 1.2889 -0.0891
C 2.5543 -2.5841 -1.3171
C -1.9475 1.7297 -0.0946
C 1.4041 -1.1328 0.7880
H 2.9975 -3.1448 -2.1275
H -3.1191 0.4468 1.2080
C 0.0058 0.8916 1.4092
H 1.5486 0.0091 2.5801
C -0.6718 0.9563 0.1016
H 0.0893 -0.9574 2.4593
C 1.2790 -2.9031 -0.8613
H 0.7291 -3.7150 -1.3161
H -1.9317 2.5585 0.6185
H -3.1801 -0.0008 -0.4983
SMILES: CC(C)[C@H]1N[C@@H]1Cc1ccccc1

44
C18H21N3OS
C 1.7180 -2.3642 -1.8668
H -1.5301 2.3040 -1.7793
H 0.1090 1.7726 -1.4485
H -1.7002 -1.6224 1.4121
H -2.4415 1.0336 0.0297
C -1.2978 -0.4642 -0.8230
C 2.1834 -3.5641 -2.4756
H -1.6008 -2.9895 -1.9370
H -0.7841 5.4929 1.9316
C -1.2171 -1.2085 2.2956
C -0.7142 1.0954 1.2573
H -2.0172 2.7419 1.6082
C -0.9505 2.6211 1.3999
C 0.3261 -2.1494 -1.6572
N 3.5227 -3.5714 -2.5926
H -2.4497 0.5590 2.3654
N 3.8874 -2.3945 -2.0680
C 2.8724 -1.6279 -1.6202
H 3.0475 -0.6585 -1.1881
C -0.9316 4.9277 2.8489
O -2.3141 -1.0335 -1.1803
S -0.0580 3.3527 2.7890
H -0.9885 0.6664 3.3315
H -0.5138 5.4906 3.6797
H 1.6280 -5.4761 -3.3517
C 1.9259 0.6560 1.2601
H -1.2406 4.0709 -0.2006
H -1.9947 4.7738 3.0244
C -0.6147 3.2084 0.0203
N -0.0398 -0.9436 -1.0429
C -1.3875 0.3019 2.3839
H -0.7839 -5.0612 -2.9837
C 0.7332 0.8426 1.2406
H -1.6646 -1.6835 3.1673
C -0.8346 2.0533 -0.9814
H -0.1626 -1.4826 2.2700
H 0.7119 -0.4172 -0.6254
H 2.9757 0.5036 1.3169
C -1.3724 0.8883 -0.1339
H 4.8641 -2.1642 -2.0492
C -0.0546 -4.3235 -2.6798
H 0.4226 3.5397 0.0123
C 1.2736 -4.5679 -2.8884
C -0.5422 -3.1285 -2.0709
SMILES: C#C[C@]1(CC)[C@H](C(=O)Nc2cccc3n[nH]cc23)CC[C@@H]1SC

44
C18H21N3OS
H -3.8233 -1.2837 -0.2761
C -2.4278 -4.0032 -1.5051
N -0.8833 -0.6371 -1.1094
H -1.5219 -5.8181 -2.2888
C 0.8858 2.5458 -1.2724
H 4.5781 0.8783 1.6704
C -0.9843 -1.9984 -1.4343
O 1.3574 -0.2751 -1.3116
N -3.6712 -4.4122 -1.2000
H 0.4527 -0.4066 1.4289
C 1.9995 1.8110 0.7926
H 2.3760 0.8064 0.5971
H -1.0559 1.7906 -0.5977
C -0.5433 3.9789 1.9002
C 0.0023 1.5409 -0.5128
H 0.6458 0.6376 2.8206
C -1.3960 0.4056 2.2013
C -2.2385 -2.6269 -1.1928
H -1.7478 1.2896 2.7304
C 2.1887 2.6848 -0.4550
C 0.2460 0.1304 -1.0213
H -1.7385 -0.1903 -0.8323
H -0.9315 4.8928 2.2764
H 0.9866 -2.3115 -2.1512
C -0.0825 2.9442 1.4862
H 0.6468 -4.6905 -2.6825
C -1.3751 -4.7746 -2.0553
H 1.0717 2.2058 -2.2885
N -4.2486 -3.3115 -0.7043
H -1.9980 0.3015 1.2977
H -5.2026 -3.3707 -0.3970
H 3.0569 2.3589 -1.0233
S 2.8199 2.4113 2.2867
C 0.0899 0.5152 1.8901
C 0.4689 1.6840 0.9711
H 4.8448 2.4950 0.9714
C 0.0261 -2.7597 -1.9646
H 0.3695 3.5023 -1.3233
C 4.5062 1.9494 1.8493
H 2.3463 3.7196 -0.1546
C -0.1842 -4.1384 -2.2663
H 5.1382 2.2127 2.6939
H -1.5893 -0.4664 2.8239
C -3.4606 -2.2180 -0.6674
SMILES: C#C[C@]1(CC)[C@H](SC)CC[C@H]1C(=O)Nc1cccc2n[nH]cc12